Conformers of CC(=O)[C@@H]1CC(=O)N(N(C)C)C1 (computed, gas phase, atoms numbered as in the SMILES, hydrogens last, from a machine-learned potential, ±0.4 kJ/mol)

conformer: shape, relative energy (kJ/mol)
1: C1-C2-C4-C5 -60°; C6-N8-N9-C10 69°, 0.0
2: C1-C2-C4-C5 -80°; C6-N8-N9-C10 -65°, 0.1
3: C1-C2-C4-C5 59°; C6-N8-N9-C10 59°, 2.8
4: C1-C2-C4-C5 40°; C6-N8-N9-C10 69°, 5.9